A distorted molecule: calculated positions (Å) and forces (eV/Å, ±0.009); atoms in the order of the SMILES, hydrogens last

**C/N=C(/C#N)CCC(=O)O**

Energy above the relaxed shape: 0.852 eV

atom  x (Å)   y (Å)   z (Å)   Fx (eV/Å)  Fy (eV/Å)  Fz (eV/Å)
C1    1.888   1.130   -1.266  0.314      -0.842     -0.802
N2    1.079   1.765   -0.302  -1.412     0.631      0.231
C3    -0.109  1.341   -0.153  -0.787     -1.154     1.058
C4    -0.949  1.993   0.830   0.408      0.081      -0.309
N5    -1.723  2.393   1.583   -0.471     0.292      0.503
C6    -0.801  0.074   -0.671  -0.136     -0.947     -3.221
C7    -1.273  -1.013  0.340   3.789      2.783      0.056
C8    0.007   -1.626  0.968   -3.393     -0.172     1.548
O9    1.140   -1.437  0.675   0.506      -0.330     -0.011
O10   -0.459  -2.411  2.051   3.201      0.036      -1.199
H11   2.193   0.143   -0.945  -0.197     -0.414     -0.123
H12   1.501   1.152   -2.280  -0.660     -0.478     0.002
H13   2.754   1.687   -1.378  1.882      1.089      0.124
H14   -1.693  0.327   -1.372  1.359      -0.047     1.316
H15   -0.069  -0.442  -1.358  -0.673     0.624      0.574
H16   -1.812  -1.767  -0.114  -1.339     -1.331     -0.864
H17   -1.791  -0.453  1.076   -0.860     -0.265     1.096
H18   0.406   -2.828  2.347   -1.532     0.442      0.019